Bonds broken and formed, computed (gas phase, 298.15 K, bond dissociation enthalpies in kJ/mol, machine-learned potential, ±3 kJ/mol)

CC(C)c1nccc(C(F)(F)F)n1 + OO (hydrogen peroxide) → Oc1nccc(C(F)(F)F)n1 + CC(C)O (2-propanol)
Broken: C-C in CC(C)c1nccc(C(F)(F)F)n1 427.1, O-O in OO (hydrogen peroxide) 209.5
Formed: C-O in Oc1nccc(C(F)(F)F)n1 497.4, C-O in CC(C)O (2-propanol) 398.9
ΔH = 636.6 - 896.3 = -259.7 kJ/mol

O=C(O)CC1OC1c1ccncc1 + S (hydrogen sulfide) → SC1OC1c1ccncc1 + CC(=O)O (acetic acid)
Broken: C-C in O=C(O)CC1OC1c1ccncc1 384.7, S-H in S (hydrogen sulfide) 380.5
Formed: C-S in SC1OC1c1ccncc1 333.4, C-H in CC(=O)O (acetic acid) 412.6
ΔH = 765.2 - 746.0 = 19.2 kJ/mol

ClN1CCC(Cc2ccccc2)C1 + CCl (chloromethane) → C (methane) + Clc1ccc(CC2CCN(Cl)C2)cc1
Broken: H-C in ClN1CCC(Cc2ccccc2)C1 472.6, C-Cl in CCl (chloromethane) 349.7
Formed: H-C in C (methane) 438.0, C-Cl in Clc1ccc(CC2CCN(Cl)C2)cc1 406.3
ΔH = 822.3 - 844.3 = -22.0 kJ/mol